Geometry, calculated (gas phase, Å, at the energy minimum):

15
C5H6ClNO2
C -0.256 -0.063 -2.641
H 1.378 -0.313 2.426
C 0.865 -1.158 1.973
C -0.153 0.940 -1.789
O -0.367 -0.920 -3.414
C -0.006 -0.763 0.809
N -0.221 0.574 0.646
H -1.840 0.413 -0.623
H -1.250 2.059 -0.361
H 0.240 -1.636 2.725
H 0.365 1.225 1.136
H 1.592 -1.888 1.629
Cl 1.121 2.085 -2.061
C -0.947 1.026 -0.523
O -0.522 -1.581 0.068
SMILES: CC(=O)NCC(Cl)=C=O

21
C7H10O4
H -0.866 0.060 2.201
C 2.042 1.917 -2.090
C 1.197 1.261 -1.045
H -2.539 -0.450 2.378
H -1.456 1.253 0.451
C -1.487 -1.497 0.829
C -1.760 -0.239 1.648
H -0.462 -2.154 -0.958
H 3.093 1.710 -1.907
O 1.842 -1.257 2.252
H 1.852 2.984 -2.089
C 1.370 -1.017 1.214
O 0.289 1.773 -0.447
H -1.079 -2.270 1.489
H 1.785 1.499 -3.062
C -0.553 -1.250 -0.353
O 1.581 -0.032 -0.866
H -2.430 -1.879 0.439
O -2.224 0.830 0.848
C 0.804 -0.760 0.051
H -0.999 -0.482 -0.986
SMILES: CC(=O)OC(=C=O)CCCO

19
C7H8O4
C -1.237 -0.810 -1.343
C -0.082 0.052 -1.002
H -1.890 -2.438 -2.677
C -1.329 -1.515 -2.619
O 2.011 0.782 1.065
O -2.110 -0.344 -2.384
C 1.114 -0.278 -1.459
H -1.256 1.662 -0.284
H -0.534 -1.394 -3.345
C -0.262 1.253 -0.132
H 2.011 0.293 3.579
O 2.141 -0.592 -1.889
H 0.486 -0.590 3.339
H 0.437 1.115 3.758
C 0.995 0.363 3.207
H -1.781 -1.218 -0.498
O -0.218 0.936 1.277
C 1.022 0.711 1.750
H 0.484 2.014 -0.341
SMILES: CC(=O)OCC(=C=O)[C@@H]1CO1

16
C5H7NO3
C 0.652 1.157 -1.263
H -0.117 -1.698 3.030
O -0.035 0.444 -0.352
H 1.543 -0.747 0.243
O 1.624 0.736 -1.836
C -1.140 -2.465 0.720
H 0.186 3.096 -0.536
C 0.050 2.518 -1.449
C -0.298 -1.482 1.000
C 0.510 -0.866 -0.078
N -0.193 -0.973 2.334
H 0.539 3.018 -2.277
H 0.491 -1.456 -0.994
H -0.948 -0.349 2.577
O -1.846 -3.366 0.512
H -1.018 2.432 -1.631
SMILES: CC(=O)OCC(N)=C=O

23
C8H12F2O
H 0.433 2.140 -2.065
H 1.338 -0.774 -2.109
O -2.828 -0.749 -1.276
H -0.595 -2.521 0.749
H 1.265 0.814 1.312
C 1.609 -0.166 -1.247
H -0.074 1.912 0.944
C -0.276 1.385 -1.726
C -0.277 -1.498 0.954
H 0.803 -1.520 1.098
C -0.613 -0.555 -0.176
F -2.261 -1.236 2.179
C 0.788 1.395 0.522
H 2.330 0.587 -1.568
H -1.157 1.897 -1.338
H -0.575 0.792 -2.592
H 1.507 2.144 0.188
C -0.911 -1.095 2.262
H -0.702 -0.070 2.564
C -1.792 -0.659 -0.754
C 0.370 0.511 -0.655
F -0.487 -1.925 3.253
H 2.104 -0.808 -0.519
SMILES: CC(C)(C)C(=C=O)CC(F)F

23
C8H11F3O
C -2.164 -0.003 -1.246
C -0.484 0.698 0.454
H -0.490 0.635 1.544
H 2.196 -1.453 -0.045
H 1.740 2.233 0.338
C -2.408 -0.996 0.910
H 0.281 -0.237 -2.092
C 1.199 -1.178 0.301
C 0.968 0.439 -1.582
H 1.972 0.213 -1.941
F -3.435 -1.611 0.308
C 1.929 1.189 0.589
F -1.628 -1.948 1.442
H 0.483 -1.859 -0.156
F -2.908 -0.311 1.951
C 0.900 0.271 -0.066
H -0.638 1.750 0.207
H 0.729 1.463 -1.877
O -2.574 0.115 -2.322
H 1.903 1.091 1.676
C -1.669 -0.115 -0.028
H 2.935 0.938 0.252
H 1.162 -1.325 1.381
SMILES: CC(C)(C)CC(=C=O)C(F)(F)F